**Bonds broken and formed, computed (gas phase, 298.15 K, bond dissociation enthalpies in kJ/mol, ±2 kJ/mol)**

C=NC(=O)CB(O)O + methane (C) -> CC(=O)CB(O)O + C=N
Broken: C-N in C=NC(=O)CB(O)O 314.5, C-H in methane (C) 438.0
Formed: C-C in CC(=O)CB(O)O 360.5, N-H in C=N 367.5
ΔH = 752.5 - 728.0 = 24.5 kJ/mol

Cc1cncc(C)c1 + hydrogen peroxide (OO) -> methanol (CO) + Cc1cncc(O)c1
Broken: C-C in Cc1cncc(C)c1 432.9, O-O in hydrogen peroxide (OO) 209.5
Formed: C-O in methanol (CO) 384.1, C-O in Cc1cncc(O)c1 464.8
ΔH = 642.4 - 848.9 = -206.5 kJ/mol

O=Cc1cc(S)on1 + ammonia (N) -> NC(=O)c1cc(S)on1 + hydrogen ([H][H])
Broken: C-H in O=Cc1cc(S)on1 389.1, N-H in ammonia (N) 448.6
Formed: C-N in NC(=O)c1cc(S)on1 434.6, H-H in hydrogen ([H][H]) 435.4
ΔH = 837.7 - 870.0 = -32.3 kJ/mol

CC1CC(Cl)C(=O)O1 + hydrogen chloride (Cl) -> CC1CC(Cl)(Cl)C(=O)O1 + hydrogen ([H][H])
Broken: C-H in CC1CC(Cl)C(=O)O1 380.7, Cl-H in hydrogen chloride (Cl) 431.1
Formed: C-Cl in CC1CC(Cl)(Cl)C(=O)O1 296.6, H-H in hydrogen ([H][H]) 435.4
ΔH = 811.8 - 732.0 = 79.8 kJ/mol